Tautomeric equilibria (calculated, gas phase, 298.15 K, ±0.4 kcal/mol)

tautomer A	tautomer B	ΔH (A to B) (kcal/mol)	ΔG (A to B) (kcal/mol)	B at equilibrium (%)
CC=CCC(=O)OC	CC=CC=C(O)OC	20.3	20.6	<1
O=C1CC(S)CN1CO	OCN1CC(S)C=C1O	25.3	25.9	<1
NC(=O)c1conn1	N=C(O)c1conn1	12.7	13.1	<1
O=CC1COCOC1	OC=C1COCOC1	8.6	8.6	<1
O=C1CC(Cl)C(=O)O1	O=C1OC(O)=CC1Cl	19.2	19.1	<1
O=C1CC(Cl)C(=O)O1	O=C1CC(Cl)=C(O)O1	18.7	18.7	<1
NC(O)C(=O)O	N=C(O)C(O)O	11.9	11.7	<1
NC(O)C(=O)O	NC(O)=C(O)O	25.1	23.5	<1
NC(O)C(=O)O	NC(=O)C(O)O	-1.1	-1.7	95
CC(=O)COC[N+](=O)[O-]	CC(O)=COC[N+](=O)[O-]	6.4	7.4	<1
CC(=O)COC[N+](=O)[O-]	CC(=O)COC=[N+]([O-])O	13.1	13.3	<1
CC(=O)COC[N+](=O)[O-]	CC(O)=COC=[N+]([O-])O	23.4	23.7	<1
CC(=O)COC[N+](=O)[O-]	C=C(O)COC=[N+]([O-])O	24.2	25.2	<1
C=C(O)C[N+](=O)[O-]	CC(=O)C=[N+]([O-])O	-5.9	-6.0	>99
C=C(O)C[N+](=O)[O-]	CC(O)=C[N+](=O)[O-]	-10.3	-9.9	>99
C=C(O)C[N+](=O)[O-]	CC(=O)C[N+](=O)[O-]	-9.3	-10.3	>99
C=C(O)C[N+](=O)[O-]	CC(O)=C=[N+]([O-])O	36.0	34.7	<1